Calculated reaction energies (isolated molecules, 298.15 K, ±0.017 to 0.05 eV)

reaction,heat of reaction (eV),Gibbs energy of reaction (eV)
C=CCc1cccc(C=CCO)c1 + [H][H] = CCCc1cccc(C=CCO)c1,-1.315,-0.940
C=CCc1cccc(C=CCO)c1 + Cl = CC(Cl)Cc1cccc(C=CCO)c1,-0.788,-0.317
CC(C)CC=NCC(=O)O = CN=CCC(C)C + O=C=O,-0.294,-0.780
CC(C)CC=NCC(=O)O + C = CC(=O)O + CN=CCC(C)C,0.100,-0.039
O=[N+]([O-])c1c[nH]c2cc(CO)ccc12 + ClCl = O=[N+]([O-])c1c[nH]c2cc(CO)cc(Cl)c12 + Cl,-0.987,-0.971
O=[N+]([O-])c1c[nH]c2cc(CO)ccc12 + ClCl = O=[N+]([O-])c1c(Cl)[nH]c2cc(CO)ccc12 + Cl,-1.042,-1.023
NC(=O)c1cc(S)ccc1C(=O)O + C = Cc1cc(S)ccc1C(=O)O + NC=O,0.205,0.083
NC(=O)c1cc(S)ccc1C(=O)O + O[N+](=O)[O-] = NC(=O)c1cc(S)c([N+](=O)[O-])cc1C(=O)O + O,-1.092,-1.010
CC(=O)c1cc(C(N)=O)on1 + [H][H] = CC(O)c1cc(C(N)=O)on1,-0.629,-0.237
CC(=O)c1cc(C(N)=O)on1 + O[N+](=O)[O-] = CC(=O)c1noc(C(N)=O)c1[N+](=O)[O-] + O,-0.671,-0.580
CCc1c[nH]c(C(=O)OC)n1 + ClCl = CCc1c[nH]c(C(=O)OCCl)n1 + Cl,-1.207,-1.172
CCc1c[nH]c(C(=O)OC)n1 + O = CCc1c[nH]c(C(=O)O)n1 + CO,0.123,0.080
CC1=CCC1 + O = CC1(O)CCC1,-0.676,-0.158
CC1=CCC1 + [H][H] = CC1CCC1,-1.291,-0.895
NCc1ccc2ccc(Cl)cc2n1 + ClCl = NCc1cc(Cl)c2ccc(Cl)cc2n1 + Cl,-1.268,-1.244
NCc1ccc2ccc(Cl)cc2n1 + ClCl = NCc1ccc2c(Cl)cc(Cl)cc2n1 + Cl,-1.239,-1.214
O=C(O)N1CCC(O)CC1=O + CO = COC(=O)N1CCC(O)CC1=O + O,0.140,0.157
O=C(O)N1CCC(O)CC1=O = O=C(O)N1CCC=CC1=O + O,0.337,-0.152
CC(=O)NC(NC(=O)c1ccccc1)[N+](=O)[O-] + O[N+](=O)[O-] = CC(=O)NC(NC(=O)c1cccc([N+](=O)[O-])c1)[N+](=O)[O-] + O,-1.263,-1.194
CC(=O)NC(NC(=O)c1ccccc1)[N+](=O)[O-] + O[N+](=O)[O-] = CC(=O)NC(NC(=O)c1ccccc1[N+](=O)[O-])[N+](=O)[O-] + O,-1.065,-0.998
NCCC(=O)OC(=O)CCF + C = CCCN + O=COC(=O)CCF,0.408,0.281
NCCC(=O)OC(=O)CCF + ClCl = NC(Cl)CC(=O)OC(=O)CCF + Cl,-1.448,-1.387
CC(C)(CC(F)(F)F)C(N)=O + C = CC + CC(CC(F)(F)F)C(N)=O,0.129,0.051
CC(C)(CC(F)(F)F)C(N)=O + ClCl = CC(C)(C(N)=O)C(Cl)C(F)(F)F + Cl,-1.054,-1.010